# Computed deprotonation enthalpies (isolated molecules, 298.15 K, ±2 kJ/mol)

## CC(=O)ON1CCC(CN)CC1

{"ion_formed": "[CH2-]C(=O)ON1CCC(CN)CC1", "atom": "C", "deprotonation_enthalpy_kj_per_mol": 1551}
{"ion_formed": "CC(=O)ON1CCC(C[NH-])CC1", "atom": "N", "deprotonation_enthalpy_kj_per_mol": 1626}

## CC(=O)ON1CCC(Cl)CC1

{"ion_formed": "[CH2-]C(=O)ON1CCC(Cl)CC1", "atom": "C", "deprotonation_enthalpy_kj_per_mol": 1531}